Relaxed molecules: computed positions (Å); atoms in the order of the SMILES, hydrogens last

atom x y z
C1 -0.738 1.385 1.213
C2 -0.049 0.073 1.111
O3 0.227 -0.424 2.344
C4 0.287 -0.600 -0.004
C5 0.025 -0.148 -1.383
N6 0.501 -1.006 -2.337
O7 -0.576 0.865 -1.699
H8 -1.718 1.235 1.666
H9 -0.854 1.836 0.236
H10 -0.166 2.032 1.878
H11 0.657 -1.279 2.255
H12 0.787 -1.555 0.112
H13 0.457 -0.688 -3.289
H14 1.161 -1.723 -2.106

SMILES: C/C(O)=C\C(N)=O

---

atom x y z
C1 0.669 1.100 2.464
S2 -0.818 1.488 1.527
O3 -1.883 0.586 2.019
C4 -0.238 0.827 -0.011
C5 -0.906 -0.177 -0.573
C6 -0.525 -0.766 -1.872
C7 0.685 -1.587 -2.009
O8 0.646 -0.243 -2.491
H9 1.518 1.623 2.026
H10 0.814 0.023 2.442
H11 0.501 1.445 3.481
H12 0.609 1.312 -0.479
H13 -1.770 -0.583 -0.056
H14 -1.340 -0.963 -2.559
H15 1.304 -1.738 -1.134
H16 0.731 -2.347 -2.777

SMILES: C[S@](=O)/C=C/[C@@H]1CO1